## Calculated proton affinities (gas phase, 298.15 K, ±0.6 kcal/mol)

### O=C(O)C1CCN(Cc2ccccc2)CC1

ion formed: atom; proton affinity (kcal/mol)
O=C(O)C1CC[NH+](Cc2ccccc2)CC1: N; 234.2

### COCc1nnco1

COCc1[nH+]nco1: N; 212.5
COCc1n[nH+]co1: N; 206.5
C[OH+]Cc1nnco1: O; 189.7

### CC(=O)C[Si](C)(C#Cc1ncco1)CC(C)c1ncncn1

CC(=O)C[Si](C)(C#Cc1ncco1)CC(C)c1ncnc[nH+]1: N; 232.9
CC(=O)C[Si](C)(C#Cc1[nH+]cco1)CC(C)c1ncncn1: N; 228.1
CC(=O)C[Si](C)(C#Cc1ncco1)CC(C)c1nc[nH+]cn1: N; 226.5
CC(=[OH+])C[Si](C)(C#Cc1ncco1)CC(C)c1ncncn1: O; 221.1

### Nc1ccc(C=CF)cc1

[NH3+]c1ccc(C=CF)cc1: N; 210.4

### N#Cc1nc(CN)co1

N#Cc1nc(C[NH3+])co1: N; 212.3
N#Cc1[nH+]c(CN)co1: N; 205.4
[NH+]#Cc1nc(CN)co1: N; 185.2

### COCC(C)CCN

COCC(C)CC[NH3+]: N; 234.4

### Cc1cncc(C(O)c2ccccc2N(C)c2ccccc2)c1

Cc1c[nH+]cc(C(O)c2ccccc2N(C)c2ccccc2)c1: N; 236.9
Cc1cncc(C(O)c2ccccc2[NH+](C)c2ccccc2)c1: N; 229.1

### CSc1nncn1CSc1cccc2c1CNCN2

CSc1nncn1CSc1cccc2c1C[NH2+]CN2: N; 234.3
CSc1n[nH+]cn1CSc1cccc2c1CNCN2: N; 232.0
CSc1[nH+]ncn1CSc1cccc2c1CNCN2: N; 229.3
CSc1nncn1CSc1cccc2c1CNC[NH2+]2: N; 226.1
CSc1nncn1C[SH+]c1cccc2c1CNCN2: S; 200.4
C[SH+]c1nncn1CSc1cccc2c1CNCN2: S; 195.9